**Effects of one substituent, computed (isolated molecules, 298.15 K, from a machine-learned potential, ±0.5 kcal/mol)**

Bond dissociation enthalpy:

substituent	molecule	product	bond dissociation enthalpy (kcal/mol)
tert-butyl	CC(C)(C)CNC[N+](=O)[O-]	CC(C)(C)C[N]C[N+](=O)[O-] + [H]	100.4
methylthio	CSCNC[N+](=O)[O-]	CSC[N]C[N+](=O)[O-] + [H]	101.1
benzyl	O=[N+]([O-])CNCCc1ccccc1	O=[N+]([O-])C[N]CCc1ccccc1 + [H]	101.2
mercapto	O=[N+]([O-])CNCS	O=[N+]([O-])C[N]CS + [H]	101.4
H	CNC[N+](=O)[O-]	C[N]C[N+](=O)[O-] + [H]	101.5
amino	NCNC[N+](=O)[O-]	NC[N]C[N+](=O)[O-] + [H]	101.7
phenyl	O=[N+]([O-])CNCc1ccccc1	O=[N+]([O-])C[N]Cc1ccccc1 + [H]	102.7
vinyl	C=CCNC[N+](=O)[O-]	C=CC[N]C[N+](=O)[O-] + [H]	103.0
chloro	O=[N+]([O-])CNCCl	O=[N+]([O-])C[N]CCl + [H]	103.5
formyl	O=CCNC[N+](=O)[O-]	O=CC[N]C[N+](=O)[O-] + [H]	103.5
fluoro	O=[N+]([O-])CNCF	O=[N+]([O-])C[N]CF + [H]	104.0
acetoxy	CC(=O)OCNC[N+](=O)[O-]	CC(=O)OC[N]C[N+](=O)[O-] + [H]	104.4

substituent	molecule	product	bond dissociation enthalpy (kcal/mol)
dimethylamino	CN(C)CN(C)C(=O)Cc1ccccc1	CN(C)C[N]C(=O)Cc1ccccc1 + [CH3]	88.2
cyclopropyl	CN(CC1CC1)C(=O)Cc1ccccc1	[CH3] + O=C(Cc1ccccc1)[N]CC1CC1	88.2
methylthio	CSCN(C)C(=O)Cc1ccccc1	CSC[N]C(=O)Cc1ccccc1 + [CH3]	88.5
hydroxymethyl	CN(CCO)C(=O)Cc1ccccc1	[CH3] + O=C(Cc1ccccc1)[N]CCO	89.1
methoxy	COCN(C)C(=O)Cc1ccccc1	COC[N]C(=O)Cc1ccccc1 + [CH3]	89.6
vinyl	C=CCN(C)C(=O)Cc1ccccc1	C=CC[N]C(=O)Cc1ccccc1 + [CH3]	89.8
ethynyl	C#CCN(C)C(=O)Cc1ccccc1	C#CC[N]C(=O)Cc1ccccc1 + [CH3]	89.9
amino	CN(CN)C(=O)Cc1ccccc1	[CH3] + NC[N]C(=O)Cc1ccccc1	90.2
methoxycarbonyl	COC(=O)CN(C)C(=O)Cc1ccccc1	COC(=O)C[N]C(=O)Cc1ccccc1 + [CH3]	90.3
cyano	CN(CC#N)C(=O)Cc1ccccc1	[CH3] + N#CC[N]C(=O)Cc1ccccc1	90.7
formyl	CN(CC=O)C(=O)Cc1ccccc1	[CH3] + O=CC[N]C(=O)Cc1ccccc1	90.9
fluoro	CN(CF)C(=O)Cc1ccccc1	[CH3] + O=C(Cc1ccccc1)[N]CF	91.4

Proton affinity:

substituent	molecule	product	proton affinity (kcal/mol)
trifluoromethyl	C=CCC(=O)CC(F)(F)F	C=CCC(=[OH+])CC(F)(F)F	192.2
bromo	C=CCC(=O)CBr	C=CCC(=[OH+])CBr	196.2
ethynyl	C#CCC(=O)CC=C	C#CCC(=[OH+])CC=C	199.7
amino	C=CCC(=O)CN	C=CCC(=[OH+])CN	200.9
mercapto	C=CCC(=O)CS	C=CCC(=[OH+])CS	201.0
H	C=CCC(C)=O	C=CCC(C)=[OH+]	201.2
formyl	C=CCC(=O)CC=O	C=CCC(=[OH+])CC=O	203.4
2-furyl	C=CCC(=O)Cc1ccco1	C=CCC(=[OH+])Cc1ccco1	203.7
isopropyl	C=CCC(=O)CC(C)C	C=CCC(=[OH+])CC(C)C	204.5
oxiranyl	C=CCC(=O)CC1CO1	C=CCC(=[OH+])CC1CO1	207.8
dimethylphosphino	C=CCC(=O)CP(C)C	C=CCC(=[OH+])CP(C)C	208.0
4-aminophenyl	C=CCC(=O)Cc1ccc(N)cc1	C=CCC(=[OH+])Cc1ccc(N)cc1	210.9